Calculated reaction enthalpies from bond strengths (gas phase, 298.15 K, bond dissociation enthalpies in kJ/mol, from a machine-learned potential, ±1.9 kJ/mol):

N#Cc1coc(Br)n1 + CCl (chloromethane) -> CC#N (acetonitrile) + Clc1coc(Br)n1
Broken: C-C in N#Cc1coc(Br)n1 570.9, C-Cl in CCl (chloromethane) 349.7
Formed: C-C in CC#N (acetonitrile) 511.7, C-Cl in Clc1coc(Br)n1 418.5
ΔH = 920.6 - 930.2 = -9.6 kJ/mol

CC(CO)CCCl + Br (hydrogen bromide) -> CC(Br)CO + CCCl (chloroethane)
Broken: C-C in CC(CO)CCCl 368.3, Br-H in Br (hydrogen bromide) 364.7
Formed: C-Br in CC(Br)CO 304.9, C-H in CCCl (chloroethane) 424.7
ΔH = 733.0 - 729.6 = 3.4 kJ/mol

CC(=O)C=CCCl + F (hydrogen fluoride) -> CC(=O)F + C=CCCl
Broken: C-C in CC(=O)C=CCCl 402.2, F-H in F (hydrogen fluoride) 570.3
Formed: C-F in CC(=O)F 509.2, C-H in C=CCCl 467.0
ΔH = 972.5 - 976.2 = -3.7 kJ/mol